Tautomeric equilibria, computed (isolated molecules, 298.15 K, ±0.5 kcal/mol):

tautomer A,tautomer B,ΔH (A to B) (kcal/mol),ΔG (A to B) (kcal/mol),B at equilibrium (%)
COC(O)=C1C=C1C=O,COC(=O)C1C=C1C=O,-37.2,-36.8,>99
COC(=O)C1=CC1=CO,COC(=O)C1C=C1C=O,-19.3,-19.1,>99
COC(=O)C1=CC1C=O,COC(=O)C1C=C1C=O,-1.0,-1.1,86
CSc1nc(C(F)(F)F)n[nH]1,CSc1n[nH]c(C(F)(F)F)n1,2.1,2.3,2
CSc1nnc(C(F)(F)F)[nH]1,CSc1n[nH]c(C(F)(F)F)n1,-4.9,-4.7,>99
C=C(O)NC(CCl)C(O)=NC=C(O)O,CC(=O)NC(CCl)C(=O)NCC(=O)O,-57.3,-57.3,>99
CC(O)=NC(CCl)=C(O)NC=C(O)O,CC(=O)NC(CCl)C(=O)NCC(=O)O,-58.2,-59.0,>99
CC(O)=NC(CCl)C(=O)NCC(=O)O,CC(=O)NC(CCl)C(=O)NCC(=O)O,-11.6,-10.6,>99
CC(=O)NC(CCl)C(O)=NCC(=O)O,CC(=O)NC(CCl)C(=O)NCC(=O)O,-11.6,-11.7,>99
C=C(O)OC(C)C#CC,CC#CC(C)OC(C)=O,-25.6,-26.4,>99
COC(=O)ON=c1[nH]c(C(=N)O)ns1,COC(=O)ONc1nc(C(N)=O)ns1,-10.9,-11.2,>99
COC(=O)ONc1nc(C(=N)O)ns1,COC(=O)ONc1nc(C(N)=O)ns1,-11.5,-12.0,>99
COC(=O)ON=c1nc(C(=N)O)[nH]s1,COC(=O)ONc1nc(C(N)=O)ns1,-20.7,-20.5,>99
COC(=O)ON=c1nc(C(N)=O)[nH]s1,COC(=O)ONc1nc(C(N)=O)ns1,-5.6,-5.1,>99
COCC(C)=C(O)OC,COCC(C)C(=O)OC,-24.2,-24.2,>99
O=C(O)C1CCCC1=CO,O=CC1CCCC1C(=O)O,-4.8,-5.9,>99
O=CC1CCCC1=C(O)O,O=CC1CCCC1C(=O)O,-19.2,-20.1,>99
OC=C1CCCC1=C(O)O,O=CC1CCCC1C(=O)O,-25.3,-25.8,>99
NC(O)=NOC(F)(F)F,NC(=O)NOC(F)(F)F,-7.0,-7.3,>99
N=C(O)NOC(F)(F)F,NC(=O)NOC(F)(F)F,-15.4,-15.9,>99
O=C(O)C1C=NC(C(F)(F)F)=N1,O=C(O)c1c[nH]c(C(F)(F)F)n1,-23.6,-23.3,>99
OC(O)=C1C=NC(C(F)(F)F)=N1,O=C(O)c1c[nH]c(C(F)(F)F)n1,-22.7,-22.8,>99
O=C(O)c1cnc(C(F)(F)F)[nH]1,O=C(O)c1c[nH]c(C(F)(F)F)n1,1.0,1.2,12
C=CC(C)CC(=C)O,C=CC(C)CC(C)=O,-11.5,-12.2,>99
C=CC(C)C=C(C)O,C=CC(C)CC(C)=O,-9.5,-10.4,>99
COc1ccc(-c2cc[nH]n2)cc1,COc1ccc(-c2ccn[nH]2)cc1,0.6,0.5,31
C=C(O)NCC(=O)N=C1C=CC=C(S)C1,CC(=O)NCC(=O)Nc1cccc(S)c1,-56.5,-55.7,>99
CC(O)=NCC(=O)Nc1cccc(S)c1,CC(=O)NCC(=O)Nc1cccc(S)c1,-13.9,-13.6,>99
CC(=O)NCC(O)=Nc1cccc(S)c1,CC(=O)NCC(=O)Nc1cccc(S)c1,-12.6,-12.5,>99
CC(=O)NCC(=O)N=C1C=CC=C(S)C1,CC(=O)NCC(=O)Nc1cccc(S)c1,-30.4,-29.9,>99